## Bond strengths (computed, gas phase, 298.15 K, some bonds left out, ±2 kJ/mol)

### O=NC(CCl)c1ccc(Cl)cc1

bond: radicals formed | bond dissociation enthalpy (kJ/mol)
C-H: O=NC(CCl)c1c[c]c(Cl)cc1 + hydrogen atom, [H] | 479.8
C-H: O=NC(CCl)c1[c]cc(Cl)cc1 + hydrogen atom, [H] | 474.4
C-Cl: O=NC(CCl)c1cc[c]cc1 + chlorine atom, [Cl] | 405.0
C-H: O=NC([CH]Cl)c1ccc(Cl)cc1 + hydrogen atom, [H] | 402.7
C-C: O=N[CH]CCl + Clc1cc[c]cc1 | 306.7
C-H: O=N[C](CCl)c1ccc(Cl)cc1 + hydrogen atom, [H] | 277.7
C-C: O=N[CH]c1ccc(Cl)cc1 + [CH2]Cl | 226.7
C-N: [N]=O + ClC[CH]c1ccc(Cl)cc1 | 109.1

### O=NC(CCl)c1cccs1

C-H: O=NC(CCl)c1cc[c]s1 + hydrogen atom, [H] | 493.6
C-H: O=NC(CCl)c1[c]ccs1 + hydrogen atom, [H] | 485.5
C-H: O=NC(CCl)c1c[c]cs1 + hydrogen atom, [H] | 485.0
C-H: O=NC([CH]Cl)c1cccs1 + hydrogen atom, [H] | 405.4
C-C: O=N[CH]CCl + [c]1cccs1 | 325.7
C-H: O=N[C](CCl)c1cccs1 + hydrogen atom, [H] | 272.2
C-C: O=N[CH]c1cccs1 + [CH2]Cl | 228.6
C-N: [N]=O + ClC[CH]c1cccs1 | 97.9